Computed bonds broken and formed (isolated molecules, 298.15 K, bond dissociation enthalpies in kJ/mol, from a machine-learned potential, ±2 kJ/mol)

C=CC(C=O)CC(=O)O + [H][H] -> O=CCCC(=O)O + C=C: ΔH -30.4 kJ/mol
  broken: C-C in C=CC(C=O)CC(=O)O 382.2, H-H in [H][H] 435.4
  formed: C-H in O=CCCC(=O)O 385.9, C-H in C=C 462.1